## Enthalpies of isomers, computed (gas phase, 298.15 K)

### C6H11NO2 (±1.7 kJ/mol)

| isomer | relative enthalpy (kJ/mol) |
| --- | --- |
| C=C[C@H](N)C(=O)OCC | 126 |
| COC(=O)[C@H](N)C1CC1 | 160 |
| C=CCOC(=O)[C@H](C)N | 128 |
| C[C@H]1CCN(C(=O)O)C1 | 0 |

### C13H13FO (±1 kJ/mol)

| isomer | relative enthalpy (kJ/mol) |
| --- | --- |
| C=CO[C@H](C=C)/C=C/c1ccc(F)cc1 | 0 |
| C=CO[C@H](C=C)/C=C\c1ccc(F)cc1 | 5 |

### C4H5F2NO2 (±0.8 kJ/mol)

| isomer | relative enthalpy (kJ/mol) |
| --- | --- |
| CC(=O)O/N=C\C(F)F | 10 |
| CC(=O)O/N=C/C(F)F | 0 |

### C11H14O3 (±3 kJ/mol)

| isomer | relative enthalpy (kJ/mol) |
| --- | --- |
| CCc1cccc(C(=O)OCCO)c1 | 0 |
| CCCOC(=O)c1cccc(CO)c1 | 5 |
| CCc1cccc(C(=O)OCOC)c1 | 30 |
| CCCOC(=O)c1cccc(OC)c1 | 29 |

### C9H15N5O5S (±1.3 kJ/mol)

| isomer | relative enthalpy (kJ/mol) |
| --- | --- |
| Nc1nc(S(=O)(=O)CC(=O)N[C@H]2CCC[C@H]2NO)no1 | 15 |
| Nc1nc(S(=O)(=O)CC(=O)N[C@H]2CCC[C@@H]2NO)no1 | 0 |

### C6H10BClO3 (±2 kJ/mol)

| isomer | relative enthalpy (kJ/mol) |
| --- | --- |
| C=C[C@H](CCl)O/C=C\B(O)O | 0 |
| C=CO[C@H](/C=C/CCl)B(O)O | 25 |
| C=CO[C@H](/C=C/B(O)O)CCl | 16 |